**Conformers, computed (gas phase, atoms numbered as in the SMILES, hydrogens last, machine-learned potential, ±0.1 kcal/mol)**

C=C[C@H](O/C=C/c1ccc(F)cc1)C(=C)C:

{"conformer": "1", "shape": "C1-C2-C3-O4 4°; C2-C3-O4-C5 165°; C3-O4-C5-C6 3°; C5-C6-C7-C8 -154°; C2-C3-C14-C15 -97°", "delta_e_kcal_per_mol": 0.00}
{"conformer": "2", "shape": "C1-C2-C3-O4 3°; C2-C3-O4-C5 172°; C3-O4-C5-C6 175°; C5-C6-C7-C8 -162°; C2-C3-C14-C15 -112°", "delta_e_kcal_per_mol": 0.59}
{"conformer": "3", "shape": "C1-C2-C3-O4 -123°; C2-C3-O4-C5 166°; C3-O4-C5-C6 2°; C5-C6-C7-C8 27°; C2-C3-C14-C15 -98°", "delta_e_kcal_per_mol": 0.89}
{"conformer": "4", "shape": "C1-C2-C3-O4 -141°; C2-C3-O4-C5 76°; C3-O4-C5-C6 -3°; C5-C6-C7-C8 154°; C2-C3-C14-C15 -116°", "delta_e_kcal_per_mol": 1.34}
{"conformer": "5", "shape": "C1-C2-C3-O4 -128°; C2-C3-O4-C5 166°; C3-O4-C5-C6 -172°; C5-C6-C7-C8 26°; C2-C3-C14-C15 104°", "delta_e_kcal_per_mol": 1.42}

C=C[C@H](O/C=C\c1ccc(F)cc1)C(=C)C:

{"conformer": "1", "shape": "C1-C2-C3-O4 -2°; C2-C3-O4-C5 171°; C3-O4-C5-C6 160°; C5-C6-C7-C8 3°; C2-C3-C14-C15 -108°", "delta_e_kcal_per_mol": 0.00}
{"conformer": "2", "shape": "C1-C2-C3-O4 -127°; C2-C3-O4-C5 173°; C3-O4-C5-C6 170°; C5-C6-C7-C8 6°; C2-C3-C14-C15 -115°", "delta_e_kcal_per_mol": 0.90}
{"conformer": "3", "shape": "C1-C2-C3-O4 -127°; C2-C3-O4-C5 171°; C3-O4-C5-C6 162°; C5-C6-C7-C8 -173°; C2-C3-C14-C15 -115°", "delta_e_kcal_per_mol": 0.91}
{"conformer": "4", "shape": "C1-C2-C3-O4 7°; C2-C3-O4-C5 80°; C3-O4-C5-C6 -163°; C5-C6-C7-C8 176°; C2-C3-C14-C15 11°", "delta_e_kcal_per_mol": 1.07}

C=C[C@H](O/C=C/c1ccc(F)cc1)C(C)C:

{"conformer": "1", "shape": "C1-C2-C3-O4 3°; C2-C3-O4-C5 83°; C3-O4-C5-C6 -9°; C5-C6-C7-C8 -27°; C2-C3-C14-C15 65°", "delta_e_kcal_per_mol": 0.00}
{"conformer": "2", "shape": "C1-C2-C3-O4 -142°; C2-C3-O4-C5 76°; C3-O4-C5-C6 -4°; C5-C6-C7-C8 151°; C2-C3-C14-C15 54°", "delta_e_kcal_per_mol": 0.27}
{"conformer": "3", "shape": "C1-C2-C3-O4 -119°; C2-C3-O4-C5 72°; C3-O4-C5-C6 -163°; C5-C6-C7-C8 -154°; C2-C3-C14-C15 -58°", "delta_e_kcal_per_mol": 0.43}
{"conformer": "4", "shape": "C1-C2-C3-O4 -144°; C2-C3-O4-C5 72°; C3-O4-C5-C6 0°; C5-C6-C7-C8 -156°; C2-C3-C14-C15 -174°", "delta_e_kcal_per_mol": 0.52}
{"conformer": "5", "shape": "C1-C2-C3-O4 -128°; C2-C3-O4-C5 67°; C3-O4-C5-C6 -166°; C5-C6-C7-C8 -157°; C2-C3-C14-C15 -68°", "delta_e_kcal_per_mol": 0.77}